Computed forces (±9 meV/Å), one bond to hydrogen stretched or pressed. Atoms in the order of the SMILES, hydrogens last

molecule,bond,relaxed length (Å),length (Å),"force on H, away from its neighbour (meV/Å)",energy above the relaxed shape (meV)
O=c1cc(CCO)oc2ccccc12,C11–H22,1.081,1.297,-4202,556